## Effects of one substituent, computed (isolated molecules, 298.15 K, from a machine-learned potential, ±0.6 kcal/mol)

### Bond dissociation enthalpy

| substituent | molecule | product | bond dissociation enthalpy (kcal/mol) |
| --- | --- | --- | --- |
| methoxycarbonyl | COC(=O)C1CC(=O)N(C(=O)O)C1 | COC(=O)C1[CH]N(C(=O)O)C(=O)C1 + [H] | 95.7 |
| hydroxymethyl | O=C(O)N1CC(CO)CC1=O | O=C(O)N1[CH]C(CO)CC1=O + [H] | 95.8 |
| bromo | O=C(O)N1CC(Br)CC1=O | O=C(O)N1[CH]C(Br)CC1=O + [H] | 92.4 |
| chloro | O=C(O)N1CC(Cl)CC1=O | O=C(O)N1[CH]C(Cl)CC1=O + [H] | 94.2 |
| tert-butyl | CC(C)(C)C1CC(=O)N(C(=O)O)C1 | CC(C)(C)C1[CH]N(C(=O)O)C(=O)C1 + [H] | 94.9 |
| aminomethyl | NCC1CC(=O)N(C(=O)O)C1 | NCC1[CH]N(C(=O)O)C(=O)C1 + [H] | 96.6 |
| methoxy | COC1CC(=O)N(C(=O)O)C1 | COC1[CH]N(C(=O)O)C(=O)C1 + [H] | 95.9 |
| dimethylamino | CN(C)C1CC(=O)N(C(=O)O)C1 | CN(C)C1[CH]N(C(=O)O)C(=O)C1 + [H] | 96.2 |
| nitro | O=C(O)N1CC([N+](=O)[O-])CC1=O | O=C(O)N1[CH]C([N+](=O)[O-])CC1=O + [H] | 94.6 |
| amino | NC1CC(=O)N(C(=O)O)C1 | NC1[CH]N(C(=O)O)C(=O)C1 + [H] | 96.8 |
| formyl | O=CC1CC(=O)N(C(=O)O)C1 | O=CC1[CH]N(C(=O)O)C(=O)C1 + [H] | 94.3 |
| vinyl | C=CC1CC(=O)N(C(=O)O)C1 | C=CC1[CH]N(C(=O)O)C(=O)C1 + [H] | 96.2 |

| substituent | molecule | product | bond dissociation enthalpy (kcal/mol) |
| --- | --- | --- | --- |
| 4-methylphenyl | Cc1ccc(CC(=O)C(=O)CCl)cc1 | Cc1ccc(C[C]=O)cc1 + O=[C]CCl | 73.5 |
| difluoromethyl | O=C(CCl)C(=O)CC(F)F | O=[C]CCl + O=[C]CC(F)F | 72.8 |
| cyano | N#CCC(=O)C(=O)CCl | N#CC[C]=O + O=[C]CCl | 72.8 |
| acetyl | CC(=O)CC(=O)C(=O)CCl | CC(=O)C[C]=O + O=[C]CCl | 74.0 |
| H | CC(=O)C(=O)CCl | C[C]=O + O=[C]CCl | 72.5 |
| 4-pyridyl | O=C(CCl)C(=O)Cc1ccncc1 | O=[C]CCl + O=[C]Cc1ccncc1 | 73.2 |

### Proton affinity

| substituent | molecule | product | proton affinity (kcal/mol) |
| --- | --- | --- | --- |
| mercapto | CC(C)CNc1cccc(S)c1 | CC(C)C[NH2+]c1cccc(S)c1 | 221.5 |
| acetamido | CC(=O)Nc1cccc(NCC(C)C)c1 | CC(=O)Nc1cccc([NH2+]CC(C)C)c1 | 226.1 |
| dimethylamino | CC(C)CNc1cccc(N(C)C)c1 | CC(C)C[NH2+]c1cccc(N(C)C)c1 | 228.9 |
| phenyl | CC(C)CNc1cccc(-c2ccccc2)c1 | CC(C)C[NH2+]c1cccc(-c2ccccc2)c1 | 224.1 |
| methylsulfonyl | CC(C)CNc1cccc(S(C)(=O)=O)c1 | CC(C)C[NH2+]c1cccc(S(C)(=O)=O)c1 | 215.7 |
| cyclopropyl | CC(C)CNc1cccc(C2CC2)c1 | CC(C)C[NH2+]c1cccc(C2CC2)c1 | 225.4 |
| amino | CC(C)CNc1cccc(N)c1 | CC(C)C[NH2+]c1cccc(N)c1 | 226.1 |
| H | CC(C)CNc1ccccc1 | CC(C)C[NH2+]c1ccccc1 | 222.8 |
| ethyl | CCc1cccc(NCC(C)C)c1 | CCc1cccc([NH2+]CC(C)C)c1 | 224.8 |
| isopropyl | CC(C)CNc1cccc(C(C)C)c1 | CC(C)C[NH2+]c1cccc(C(C)C)c1 | 225.2 |
| ethynyl | C#Cc1cccc(NCC(C)C)c1 | C#Cc1cccc([NH2+]CC(C)C)c1 | 220.9 |
| hydroxy | CC(C)CNc1cccc(O)c1 | CC(C)C[NH2+]c1cccc(O)c1 | 223.0 |